**Vibrations, computed (isolated molecules, harmonic)**

OCCCCl, C3H7ClO:

Frequencies (harmonic, cm-1): 72, 188, 240, 253, 386, 505, 685, 804, 895, 956, 1065, 1080, 1103, 1173, 1234, 1277, 1314, 1342, 1400, 1459, 1470, 1492, 1529, 3024, 3043, 3070, 3098, 3108, 3170, 3864
Zero-point energy: 2.746 eV
Entropy at 298.15 K (vibrations below 60 cm^-1 counted as 60): 330.7 J/(mol K)
Rotational constants (GHz): 7.580, 2.083, 1.943

C#C[C@H]1C[C@H](C=O)OC1=O, C7H6O3:

Frequencies (harmonic, cm-1): 65, 70, 106, 131, 214, 245, 377, 386, 408, 480, 526, 662, 668, 684, 703, 745, 862, 882, 914, 978, 1040, 1072, 1100, 1127, 1192, 1215, 1238, 1305, 1326, 1339, 1367, 1408, 1494, 1790, 1870, 2180, 2955, 3064, 3088, 3114, 3158, 3461
Zero-point energy: 3.162 eV
Entropy at 298.15 K (vibrations below 60 cm^-1 counted as 60): 400.9 J/(mol K)
Rotational constants (GHz): 2.227, 0.984, 0.773

C#C[C@H]1C[C@@H](C=O)OC1=O, C7H6O3:

Frequencies (harmonic, cm-1): 62, 84, 103, 134, 198, 277, 377, 400, 436, 505, 531, 661, 672, 711, 715, 756, 838, 868, 895, 981, 1030, 1043, 1098, 1106, 1173, 1215, 1222, 1301, 1333, 1348, 1353, 1403, 1499, 1786, 1868, 2179, 2967, 3084, 3101, 3117, 3156, 3460
Zero-point energy: 3.164 eV
Entropy at 298.15 K (vibrations below 60 cm^-1 counted as 60): 397.1 J/(mol K)
Rotational constants (GHz): 1.894, 1.292, 0.971